# Calculated reaction energies (isolated molecules, 298.15 K, ±0.8 kcal/mol)

| reaction | type | reaction enthalpy (kcal/mol) |
| --- | --- | --- |
| COc1cc2c(OC)cccc2cc1Cl + hydrogen chloride, Cl -> COc1ccc2cccc(OC)c2c1 + chlorine, ClCl | reverse of the chlorination of the aromatic ring | 27.6 |
| COc1cccc2ccc(OCCl)cc12 + hydrogen chloride, Cl -> COc1ccc2cccc(OC)c2c1 + chlorine, ClCl | reverse of the chlorination of a saturated carbon | 30.0 |
| COc1ccc2cc(Cl)cc(OC)c2c1 + hydrogen chloride, Cl -> COc1ccc2cccc(OC)c2c1 + chlorine, ClCl | reverse of the chlorination of the aromatic ring | 29.7 |
| COc1ccc2c([N+](=O)[O-])ccc(OC)c2c1 + water, O -> COc1ccc2cccc(OC)c2c1 + nitric acid, O[N+](=O)[O-] | reverse of the nitration of the aromatic ring with nitric acid | 28.3 |
| COc1cc([N+](=O)[O-])c2cccc(OC)c2c1 + water, O -> COc1ccc2cccc(OC)c2c1 + nitric acid, O[N+](=O)[O-] | reverse of the nitration of the aromatic ring with nitric acid | 26.6 |
| COc1ccc2cccc(OCCl)c2c1 + hydrogen chloride, Cl -> COc1ccc2cccc(OC)c2c1 + chlorine, ClCl | reverse of the chlorination of a saturated carbon | 27.8 |
| COc1ccc2ccc([N+](=O)[O-])c(SC)c2c1 + water, O -> COc1ccc2cccc(SC)c2c1 + nitric acid, O[N+](=O)[O-] | reverse of the nitration of the aromatic ring with nitric acid | 26.1 |
| COc1ccc2cccc(SC)c2c1Cl + hydrogen chloride, Cl -> COc1ccc2cccc(SC)c2c1 + chlorine, ClCl | reverse of the chlorination of the aromatic ring | 16.9 |
| COc1ccc2c(Cl)ccc(SC)c2c1 + hydrogen chloride, Cl -> COc1ccc2cccc(SC)c2c1 + chlorine, ClCl | reverse of the chlorination of the aromatic ring | 29.3 |
| CSc1cccc2ccc(OCCl)cc12 + hydrogen chloride, Cl -> COc1ccc2cccc(SC)c2c1 + chlorine, ClCl | reverse of the chlorination of a saturated carbon | 30.4 |
| COc1ccc2cccc(SCCl)c2c1 + hydrogen chloride, Cl -> COc1ccc2cccc(SC)c2c1 + chlorine, ClCl | reverse of the chlorination of a saturated carbon | 27.3 |
| COc1ccc2cccc(S(C)=O)c2c1 + water, O -> COc1ccc2cccc(SC)c2c1 + hydrogen peroxide, OO | reverse of the oxidation of the sulfur atom with hydrogen peroxide | 50.9 |
| COc1cc2c(SC)cccc2cc1[N+](=O)[O-] + water, O -> COc1ccc2cccc(SC)c2c1 + nitric acid, O[N+](=O)[O-] | reverse of the nitration of the aromatic ring with nitric acid | 24.2 |
| O=[N+]([O-])c1cccc2ccc(OCCl)cc12 + hydrogen chloride, Cl -> COc1ccc2cccc([N+](=O)[O-])c2c1 + chlorine, ClCl | reverse of the chlorination of a saturated carbon | 29.2 |
| COc1ccc2c([N+](=O)[O-])ccc([N+](=O)[O-])c2c1 + water, O -> COc1ccc2cccc([N+](=O)[O-])c2c1 + nitric acid, O[N+](=O)[O-] | reverse of the nitration of the aromatic ring with nitric acid | 24.4 |
| COc1ccc2cccc(N)c2c1 + 2 water, O -> COc1ccc2cccc([N+](=O)[O-])c2c1 + 3 hydrogen, [H][H] | reverse of the reduction of the nitro group with hydrogen | 111.0 |
| COc1cc2c([N+](=O)[O-])cccc2cc1Cl + hydrogen chloride, Cl -> COc1ccc2cccc([N+](=O)[O-])c2c1 + chlorine, ClCl | reverse of the chlorination of the aromatic ring | 27.1 |
| COc1ccc2ccc([N+](=O)[O-])c([N+](=O)[O-])c2c1 + water, O -> COc1ccc2cccc([N+](=O)[O-])c2c1 + nitric acid, O[N+](=O)[O-] | reverse of the nitration of the aromatic ring with nitric acid | 22.1 |
| COc1ccc2cc(Cl)cc([N+](=O)[O-])c2c1 + hydrogen chloride, Cl -> COc1ccc2cccc([N+](=O)[O-])c2c1 + chlorine, ClCl | reverse of the chlorination of the aromatic ring | 28.0 |